Calculated geometry of CCC/C=C/S, C5H10S (isolated molecules, Å, at the energy minimum)

Rotational constants (GHz): 14.718, 0.845, 0.837

16
CCC/C=C/S C5H10S
H -0.676 1.444 0.497
H 2.650 -1.576 2.521
C 0.842 -0.849 0.608
H -1.341 2.654 -1.592
H -0.506 -2.017 1.720
C -0.118 -0.400 -0.449
H 0.683 1.589 -0.595
C 0.505 -1.641 1.627
S 1.540 -2.202 2.928
H -2.219 1.132 -1.462
C -0.294 1.117 -0.472
C -1.229 1.571 -1.583
H -0.849 1.265 -2.559
H 0.239 -0.725 -1.430
H 1.861 -0.480 0.533
H -1.087 -0.880 -0.291